Enthalpies of isomers, computed (gas phase, 298.15 K)

C9H10O2 (±0.9 kJ/mol):

isomer: ΔH relative to the lowest isomer listed (kJ/mol)
C#C/C=C/C(=O)CCC(C)=O: 0
C#C/C=C\C(=O)CCC(C)=O: 7

C10H16N4S (±1 kJ/mol):

c1nc(NC[C@@]23CCC[C@@H]2CCN3)ns1: 0
c1nc(NC[C@@]23CCC[C@H]2CCN3)ns1: 55

C8H13F2NO (±0.9 kJ/mol):

CC(=O)N[C@@H]1CC[C@H](C(F)F)C1: 0
CC(=O)N[C@@H]1CC[C@@H](C(F)F)C1: 4

C4H6BrNO2 (±0.8 kJ/mol):

NC(=O)/C=C\[C@@H](O)Br: 0
NC(=O)/C=C/[C@@H](O)Br: 9

C14H16N6O3 (±4 kJ/mol):

CC(=O)N[C@@H]1CNCc2cnc(OCOc3ccnnc3)nc21: 0
COC(=O)c1nc(CC[C@@H]2NCN[C@H]2C=O)c2ccnnc2n1: 68

C2H8O4SSi (±1.5 kJ/mol):

CS(=O)(=O)CO[SiH2]O: 0
COS(=O)(=O)OC[SiH3]: 289